One bond to hydrogen stretched or pressed, calculated positions (Å) and forces (eV/Å, ±0.009). Atoms in the order of the SMILES, hydrogens last

molecule                              bond    relaxed length (Å)  length (Å)  force on H, away from its neighbour (eV/Å)  energy above the relaxed shape (eV)
C=C/C=C(\C=O)[Si](C)(C)C              C9–H20  1.091               0.960       6.361                                       0.367
CC(=O)OCC(=O)NCc1ccc(F)cc1            C1–H17  1.084               1.192       -2.752                                      0.165
CO[C@](O)(CSC)c1ccc(F)cc1             C5–H20  1.089               1.199       -2.641                                      0.160
COc1ccc([C@H]2NC(=O)[C@@H]2C(F)F)cc1  C1–H17  1.085               0.999       3.769                                       0.149
CC[C@H]1NC(=O)[C@H]1F                 C2–H12  1.093               1.005       3.633                                       0.145
CN(C)C[C@](O)(C#N)C(=O)O              O6–H20  0.970               1.067       -3.266                                      0.178

C=C/C=C(\C=O)[Si](C)(C)C

Positions:
C1 3.821 -0.057 -1.264
C2 2.692 0.647 -1.111
C3 1.504 0.054 -0.517
C4 0.295 0.628 -0.300
C5 0.050 2.031 -0.672
O6 -1.022 2.579 -0.490
Si7 -1.143 -0.309 0.483
C8 -0.559 -2.048 0.850
C9 -2.570 -0.367 -0.714
C10 -1.641 0.532 2.071
H11 4.704 0.378 -1.706
H12 3.878 -1.091 -0.946
H13 2.667 1.676 -1.440
H14 1.635 -0.983 -0.223
H15 0.873 2.600 -1.132
H16 0.274 -2.058 1.555
H17 -1.372 -2.621 1.296
H18 -0.246 -2.573 -0.055
H19 -2.920 0.641 -0.936
H20 -3.302 -0.867 -0.345
H21 -2.280 -0.842 -1.652
H22 -1.985 1.546 1.870
H23 -0.805 0.584 2.768
H24 -2.450 -0.016 2.558

Forces:
C1 0.007 -0.060 0.015
C2 -0.014 -0.001 -0.005
C3 0.009 0.020 -0.004
C4 0.000 0.012 0.012
C5 -0.023 0.007 0.004
O6 0.024 -0.007 -0.002
Si7 0.059 0.052 -0.041
C8 0.031 0.012 -0.027
C9 4.574 3.176 -2.379
C10 -0.007 0.010 -0.023
H11 0.012 0.013 -0.004
H12 -0.005 0.037 -0.009
H13 0.002 0.011 -0.001
H14 0.002 -0.025 0.006
H15 0.000 -0.001 -0.002
H16 -0.010 -0.001 -0.006
H17 -0.019 -0.018 0.015
H18 -0.008 0.012 0.018
H19 0.109 0.018 -0.033
H20 -4.838 -3.314 2.465
H21 0.086 0.069 -0.022
H22 0.007 -0.017 0.008
H23 0.001 -0.002 0.009
H24 -0.005 0.001 0.006

CC(=O)OCC(=O)NCc1ccc(F)cc1

Positions:
C1 -2.469 1.908 -1.842
C2 -2.561 0.866 -0.772
O3 -2.712 1.086 0.407
O4 -2.458 -0.367 -1.291
C5 -2.611 -1.468 -0.378
C6 -1.278 -1.842 0.259
O7 -0.669 -2.839 -0.091
N8 -0.855 -0.992 1.220
C9 0.467 -1.117 1.811
C10 1.522 -0.379 1.029
C11 2.029 -0.924 -0.153
C12 2.972 -0.235 -0.905
C13 3.400 1.003 -0.456
F14 4.313 1.674 -1.179
C15 2.923 1.573 0.708
C16 1.977 0.869 1.448
H17 -2.431 2.989 -1.341
H18 -3.338 1.831 -2.493
H19 -1.583 1.735 -2.447
H20 -3.356 -1.215 0.374
H21 -2.936 -2.305 -0.984
H22 -1.386 -0.145 1.356
H23 0.698 -2.179 1.853
H24 0.417 -0.734 2.829
H25 1.675 -1.891 -0.482
H26 3.378 -0.642 -1.819
H27 3.286 2.540 1.022
H28 1.593 1.300 2.363

Forces:
C1 0.088 2.252 1.040
C2 0.001 0.103 0.098
O3 -0.004 -0.028 0.000
O4 0.000 0.004 -0.034
C5 -0.010 0.006 0.023
C6 0.008 0.011 -0.014
O7 -0.006 0.009 0.011
N8 0.012 -0.014 -0.003
C9 0.003 -0.026 0.014
C10 0.003 0.033 0.008
C11 0.007 -0.019 -0.009
C12 0.021 0.016 -0.002
C13 -0.020 -0.017 -0.004
F14 0.004 0.000 -0.002
C15 0.001 0.030 0.013
C16 -0.004 -0.035 -0.026
H17 -0.089 -2.497 -1.154
H18 -0.009 0.076 0.021
H19 0.016 0.078 0.026
H20 0.000 0.004 0.001
H21 0.002 -0.008 -0.015
H22 -0.017 0.009 -0.004
H23 -0.003 0.016 -0.003
H24 0.003 -0.003 0.001
H25 -0.002 0.008 0.001
H26 -0.007 0.000 0.005
H27 0.001 -0.014 -0.005
H28 -0.002 0.004 0.014

CO[C@](O)(CSC)c1ccc(F)cc1

Positions:
C1 1.698 1.242 -1.120
O2 0.913 0.061 -1.213
C3 0.532 -0.481 0.035
O4 1.644 -0.752 0.835
C5 -0.225 -1.774 -0.295
S6 0.827 -3.116 -0.883
C7 1.021 -2.689 -2.624
C8 -0.381 0.464 0.792
C9 -0.271 0.635 2.169
C10 -1.149 1.472 2.850
C11 -2.131 2.126 2.130
F12 -2.982 2.937 2.782
C13 -2.270 1.976 0.762
C14 -1.385 1.137 0.097
H15 1.948 1.520 -2.138
H16 2.609 1.060 -0.552
H17 1.139 2.052 -0.648
H18 2.055 -1.542 0.453
H19 -0.685 -2.141 0.621
H20 -1.089 -1.550 -1.095
H21 1.554 -1.752 -2.738
H22 0.045 -2.625 -3.100
H23 1.584 -3.502 -3.077
H24 0.510 0.119 2.705
H25 -1.076 1.623 3.916
H26 -3.051 2.508 0.240
H27 -1.463 1.014 -0.975

Forces:
C1 0.006 0.005 0.042
O2 0.004 -0.007 0.007
C3 -0.073 0.051 -0.099
O4 -0.025 -0.031 -0.013
C5 -1.673 0.397 -1.651
S6 -0.070 0.039 -0.032
C7 0.019 0.004 0.008
C8 -0.006 0.009 0.012
C9 -0.011 0.015 -0.030
C10 0.003 0.002 -0.019
C11 -0.012 0.005 0.033
F12 0.009 -0.008 -0.011
C13 0.010 -0.012 -0.010
C14 -0.002 -0.003 -0.003
H15 0.001 0.005 -0.022
H16 0.000 0.006 -0.004
H17 0.005 -0.005 -0.008
H18 0.001 0.002 0.003
H19 -0.076 0.003 -0.034
H20 1.884 -0.474 1.790
H21 -0.006 -0.002 -0.003
H22 -0.009 0.003 0.011
H23 0.011 -0.006 -0.003
H24 0.016 -0.013 0.016
H25 -0.002 0.003 0.016
H26 -0.006 0.008 -0.006
H27 0.005 0.003 0.012

COc1ccc([C@H]2NC(=O)[C@@H]2C(F)F)cc1

Positions:
C1 -1.582 -3.112 -3.170
O2 -1.130 -3.277 -1.840
C3 -0.602 -2.186 -1.229
C4 -0.460 -0.938 -1.829
C5 0.100 0.113 -1.103
C6 0.523 -0.063 0.207
C7 1.079 1.068 1.019
N8 1.670 2.181 0.266
C9 0.865 3.154 0.782
O10 0.826 4.348 0.663
C11 0.061 2.107 1.578
C12 0.057 2.317 3.062
F13 -0.489 1.234 3.680
F14 1.331 2.431 3.524
C15 0.379 -1.324 0.792
C16 -0.179 -2.375 0.089
H17 -1.947 -3.999 -3.449
H18 -0.761 -2.831 -3.834
H19 -2.369 -2.359 -3.229
H20 -0.773 -0.770 -2.847
H21 0.210 1.080 -1.575
H22 1.740 0.692 1.799
H23 2.521 2.246 -0.266
H24 -0.956 1.967 1.216
H25 -0.492 3.204 3.370
H26 0.704 -1.479 1.813
H27 -0.293 -3.353 0.534

Forces:
C1 1.296 3.207 0.933
O2 0.031 0.045 0.063
C3 0.003 0.001 0.000
C4 -0.006 -0.017 0.001
C5 0.001 0.005 0.017
C6 0.004 -0.029 0.005
C7 -0.012 0.007 -0.027
N8 -0.003 -0.002 0.009
C9 0.005 -0.045 0.001
O10 -0.007 0.042 -0.002
C11 -0.005 0.017 -0.013
C12 0.021 -0.012 -0.001
F13 -0.008 0.000 0.005
F14 0.006 0.003 0.005
C15 -0.003 0.012 0.014
C16 0.004 -0.009 -0.007
H17 -1.373 -3.353 -1.039
H18 0.005 0.060 0.025
H19 0.035 0.050 0.008
H20 0.001 -0.001 0.003
H21 0.002 0.007 -0.007
H22 0.009 -0.007 0.013
H23 0.002 0.000 0.000
H24 0.004 -0.002 0.002
H25 -0.013 0.008 0.003
H26 -0.001 0.001 -0.012
H27 0.001 0.013 0.000

CC[C@H]1NC(=O)[C@H]1F

Positions:
C1 -1.494 -1.080 1.067
C2 -0.022 -0.746 0.872
C3 0.160 0.594 0.193
N4 1.550 0.978 -0.087
C5 1.464 0.906 -1.449
O6 2.257 1.039 -2.339
C7 -0.050 0.614 -1.345
F8 -0.457 -0.566 -1.904
H9 -1.610 -2.024 1.596
H10 -2.002 -1.167 0.108
H11 -1.996 -0.308 1.651
H12 0.446 -0.714 1.761
H13 0.472 -1.515 0.278
H14 -0.396 1.375 0.715
H15 2.325 1.193 0.517
H16 -0.684 1.417 -1.716

Forces:
C1 -0.042 0.001 -0.060
C2 -1.557 -0.118 -3.037
C3 -0.022 -0.025 -0.081
N4 0.007 -0.001 0.038
C5 0.005 0.001 -0.016
O6 0.008 -0.001 -0.005
C7 -0.029 0.005 -0.002
F8 0.010 0.008 0.007
H9 -0.001 -0.008 -0.002
H10 -0.014 0.006 0.021
H11 0.008 -0.009 -0.007
H12 1.670 0.122 3.224
H13 -0.041 0.003 -0.069
H14 -0.007 0.009 0.006
H15 0.002 0.007 -0.013
H16 0.006 0.001 -0.003

CN(C)C[C@](O)(C#N)C(=O)O

Positions:
C1 -1.287 -0.244 -1.562
N2 -0.352 -0.707 -0.535
C3 -0.524 -2.145 -0.321
C4 -0.502 0.027 0.726
C5 0.500 1.186 0.862
O6 0.318 1.772 2.113
C7 0.298 2.191 -0.209
N8 0.128 2.968 -1.048
C9 1.961 0.677 0.751
O10 2.773 1.045 1.559
O11 2.212 -0.140 -0.249
H12 -1.165 0.820 -1.735
H13 -2.324 -0.441 -1.267
H14 -1.081 -0.770 -2.491
H15 -1.522 -2.381 0.065
H16 0.222 -2.504 0.383
H17 -0.387 -2.664 -1.267
H18 -0.296 -0.638 1.563
H19 -1.512 0.424 0.854
H20 1.301 1.939 2.492
H21 1.329 -0.401 -0.648

Forces:
C1 0.008 0.022 -0.035
N2 0.014 -0.045 0.009
C3 0.001 0.012 -0.014
C4 0.001 0.018 -0.018
C5 0.097 0.057 0.150
O6 2.815 0.556 1.196
C7 0.023 -0.038 0.038
N8 -0.010 0.036 -0.041
C9 -0.040 -0.014 -0.070
O10 0.015 0.014 0.036
O11 0.021 0.015 0.037
H12 -0.001 -0.001 0.002
H13 -0.013 -0.007 0.008
H14 -0.001 0.000 0.013
H15 0.000 0.002 0.004
H16 0.005 0.000 0.008
H17 -0.001 0.002 -0.003
H18 0.005 -0.012 0.016
H19 -0.010 0.003 0.007
H20 -2.921 -0.623 -1.341
H21 -0.009 0.004 -0.002